Computed reaction thermochemistry (isolated molecules, 298.15 K, from a machine-learned potential, ±0.6 kcal/mol)

{"reaction": "OCNC(=S)NCF -> O=CNC(=S)NCF + [H][H]", "type": "loss of hydrogen from the alcohol", "reaction_enthalpy_kcal_per_mol": 8.5, "gibbs_energy_of_reaction_kcal_per_mol": -0.2}
{"reaction": "OCNC(=S)NCF + ClCl -> OCNC(=S)NC(F)Cl + Cl", "type": "chlorination of a saturated carbon", "reaction_enthalpy_kcal_per_mol": -27.5, "gibbs_energy_of_reaction_kcal_per_mol": -27.1}
{"reaction": "OCNC(=S)NCF + ClCl -> OC(Cl)NC(=S)NCF + Cl", "type": "chlorination of a saturated carbon", "reaction_enthalpy_kcal_per_mol": -27.6, "gibbs_energy_of_reaction_kcal_per_mol": -27.2}